**Calculated isomers (isolated molecules, 298.15 K, from a machine-learned potential, ±0.3 kcal/mol)**

C12H18F3NO4:

isomer: enthalpy above the lowest of these (kcal/mol)
COC(=O)N1C[C@@H](O)[C@]2(OC)CC[C@@H](C(F)(F)F)C[C@H]12: 0.0
COC(=O)N1C[C@@H](O)[C@@]2(OC)CC[C@@H](C(F)(F)F)C[C@@H]12: 2.9
COC(=O)N1C[C@@H](O)[C@@]2(OC)CC[C@H](C(F)(F)F)C[C@H]12: 4.2
COC(=O)N1C[C@@H](O)[C@@]2(OC)CC[C@@H](C(F)(F)F)C[C@H]12: 6.3

C10H10ClNO2:

C/N=C(\Cc1ccc(Cl)cc1)C(=O)O: 0.0
C/N=C(/Cc1ccc(Cl)cc1)C(=O)O: 4.9

C5H12O:

CC(C)(C)CO: 0.0
CC(C)CCO: 3.3
CC[C@@H](C)CO: 3.4
CCCOCC: 10.3
CC[C@@H](C)OC: 10.4
COCC(C)C: 11.6